## Deprotonation enthalpies (calculated, isolated molecules, 298.15 K, from a machine-learned potential, ±2 kJ/mol)

### O=[N+]([O-])c1nc(S)c[nH]1

ion formed: atom; deprotonation enthalpy (kJ/mol)
- O=[N+]([O-])c1nc(S)c[n-]1: N; 1349.2
- O=[N+]([O-])c1nc([S-])c[nH]1: S; 1383.4

### CC(=O)c1cccc(C(F)(F)F)n1

- [CH2-]C(=O)c1cccc(C(F)(F)F)n1: C; 1487.8

### CC(=O)Nc1cccc(CCC(F)(F)F)c1

- CC(=O)[N-]c1cccc(CCC(F)(F)F)c1: N; 1439.8
- [CH2-]C(=O)Nc1cccc(CCC(F)(F)F)c1: C; 1520.0

### CC(=O)NC1CCCC(C(=O)O)O1

- CC(=O)NC1CCCC(C(=O)[O-])O1: O; 1414.7
- CC(=O)NC1CCC[C-](C(=O)O)O1: C; 1510.6
- [CH2-]C(=O)NC1CCCC(C(=O)O)O1: C; 1521.6